Calculated reaction enthalpies from bond strengths (isolated molecules, 298.15 K, bond dissociation enthalpies in kJ/mol, from a machine-learned potential, ±2 kJ/mol):

C=C(C)C1C=C1C(C)(C)C + hydrogen peroxide (OO) → C=C(C)C1C=C1O + tert-butanol (CC(C)(C)O); broken C-C in C=C(C)C1C=C1C(C)(C)C 404, O-O in hydrogen peroxide (OO) 210; formed C-O in C=C(C)C1C=C1O 423, C-O in tert-butanol (CC(C)(C)O) 402; ΔH 614 - 825 = -211 kJ/mol

OCc1ccc(C(F)(F)F)o1 + hydrogen peroxide (OO) → OCc1ccc(O)o1 + OC(F)(F)F; broken C-C in OCc1ccc(C(F)(F)F)o1 483, O-O in hydrogen peroxide (OO) 210; formed C-O in OCc1ccc(O)o1 493, C-O in OC(F)(F)F 480; ΔH 693 - 973 = -280 kJ/mol